# Bond lengths and angles, calculated (gas phase, atoms numbered as in the SMILES, hydrogens last)

## C[C@H](C[C@@H]1CO1)OC(=O)CC1CC1

| bond | length (Å) |
| --- | --- |
| C1-C2 | 1.511 |
| C2-C3 | 1.523 |
| C3-C4 | 1.500 |
| C4-C5 | 1.460 |
| C5-O6 | 1.430 |
| C2-O7 | 1.449 |
| O7-C8 | 1.345 |
| C8=O9 | 1.205 |
| C8-C10 | 1.508 |
| C10-C11 | 1.500 |
| C11-C12 | 1.501 |
| C12-C13 | 1.506 |
| O6-C4 | 1.434 |
| C13-C11 | 1.499 |

| angle | value (degrees) |
| --- | --- |
| C1-C2-C3 | 113.9 |
| C1-C2-O7 | 105.9 |
| C3-C2-O7 | 109.5 |
| C2-C3-C4 | 113.4 |
| C3-C4-C5 | 121.4 |
| C3-C4-O6 | 116.6 |
| C5-C4-O6 | 59.2 |
| C4-C5-O6 | 59.5 |
| C5-O6-C4 | 61.3 |
| C2-O7-C8 | 116.5 |
| O7-C8-O9 | 124.0 |
| O7-C8-C10 | 110.6 |
| O9-C8-C10 | 125.3 |
| C8-C10-C11 | 112.7 |

## CC(C)[C@H]1CCCNC[C@H]1OCN1CCCC[C@H]1[N+](=O)[O-]

| bond | length (Å) |
| --- | --- |
| C1-C2 | 1.526 |
| C2-C3 | 1.527 |
| C2-C4 | 1.542 |
| C4-C5 | 1.534 |
| C5-C6 | 1.532 |
| C6-C7 | 1.531 |
| C7-N8 | 1.454 |
| N8-C9 | 1.454 |
| C9-C10 | 1.536 |
| C10-O11 | 1.429 |
| O11-C12 | 1.404 |
| C12-N13 | 1.445 |
| N13-C14 | 1.463 |
| C14-C15 | 1.518 |
| C15-C16 | 1.523 |
| C16-C17 | 1.522 |
| C17-C18 | 1.520 |
| C18-N19 | 1.573 |
| N19=O20 | 1.219 |
| N19-O21 | 1.220 |
| C10-C4 | 1.543 |
| C18-N13 | 1.403 |

| angle | value (degrees) |
| --- | --- |
| C1-C2-C3 | 110.2 |
| C1-C2-C4 | 114.5 |
| C3-C2-C4 | 111.1 |
| C2-C4-C5 | 112.4 |
| C2-C4-C10 | 113.5 |
| C5-C4-C10 | 112.2 |
| C4-C5-C6 | 116.2 |
| C5-C6-C7 | 113.8 |
| C6-C7-N8 | 117.8 |
| C7-N8-C9 | 115.3 |
| N8-C9-C10 | 114.5 |
| C9-C10-O11 | 107.1 |
| C9-C10-C4 | 116.4 |
| O11-C10-C4 | 111.6 |